## Calculated geometry (isolated molecules, Å, at the energy minimum)

16
C6H7NOS
H 1.7861 -0.6983 -1.9669
S -4.0702 0.4925 0.0896
H 0.3271 0.9310 0.7800
H -4.1905 1.7906 0.3958
C 2.4121 -0.6622 -1.0899
H 3.4666 -0.8687 -1.1862
N 3.3246 -0.2576 2.2524
C -2.3187 0.3766 0.2503
C 2.7032 -0.3131 1.2765
C 0.4317 -0.0665 0.3419
O -0.2561 -0.1381 -0.8854
H 0.0187 -0.7894 1.0524
C -1.5878 0.0983 -0.8346
H -2.0338 0.0261 -1.8158
C 1.8832 -0.3656 0.0992
H -1.8961 0.4444 1.2409

Structure: C=C(C#N)CO/C=C/S

22
C6H12N2OS
H -1.3469 -3.1298 0.0064
H 2.6253 -0.6519 0.9645
C 1.5726 -0.4028 1.1053
H -1.8073 2.0037 -1.0982
H 1.0612 -2.2502 0.0515
C -0.7257 -1.3748 0.8495
C 1.3639 1.0165 0.6085
H -0.6143 -1.7878 1.8584
H 1.3491 -0.4667 2.1680
H -0.9501 3.0631 0.0670
H -1.3531 3.6572 -1.5577
H -0.3731 -0.5568 -1.5718
H -1.1529 -0.3748 0.9600
C -1.0590 2.7837 -0.9775
N 0.8279 0.9175 -0.6574
H -2.5652 -2.1088 0.3297
S 0.5297 2.2549 -1.6336
C 0.6576 -1.2516 0.2220
O 1.6045 2.0451 1.1963
H 1.3718 -0.7720 -1.7936
C 0.5975 -0.4598 -1.0904
N -1.6137 -2.1539 -0.0071

Structure: CSN1C[C@H](CN)CC1=O